Conformers of O=[N+]([O-])CO[P@](=O)(O)OP(=O)(O)O (calculated, isolated molecules, atoms numbered as in the SMILES, hydrogens last, ±0.004 eV):

conformer: shape, ΔE (eV)
- 1: O1-N2-C4-O5 3°; N2-C4-O5-P6 -104°; C4-O5-P6-O7 -14°; O5-P6-O8-H16 -75°; O5-P6-O9-P10 63°; hydrogen bond O8-H···O11 1.75 Å; hydrogen bond O13-H···O1 1.79 Å, 0.000
- 2: O1-N2-C4-O5 -13°; N2-C4-O5-P6 77°; C4-O5-P6-O7 12°; O5-P6-O8-H16 57°; O5-P6-O9-P10 -90°; hydrogen bond O8-H···O1 2.22 Å; hydrogen bond O12-H···O7 1.97 Å, 0.098
- 3: O1-N2-C4-O5 -167°; N2-C4-O5-P6 -83°; C4-O5-P6-O7 -8°; O5-P6-O8-H16 -155°; O5-P6-O9-P10 179°; hydrogen bond O8-H···O11 2.00 Å; hydrogen bond O13-H···O7 2.08 Å, 0.148
- 4: O1-N2-C4-O5 12°; N2-C4-O5-P6 -79°; C4-O5-P6-O7 -133°; O5-P6-O8-H16 -39°; O5-P6-O9-P10 -105°; hydrogen bond O8-H···O1 1.96 Å; hydrogen bond O13-H···O7 1.81 Å, 0.202
- 5: O1-N2-C4-O5 4°; N2-C4-O5-P6 -129°; C4-O5-P6-O7 -28°; O5-P6-O8-H16 106°; O5-P6-O9-P10 -51°; hydrogen bond O13-H···O1 1.91 Å, 0.263